# Reaction enthalpies from bond strengths, computed (isolated molecules, 298.15 K, bond dissociation enthalpies in kcal/mol, ±0.5 kcal/mol)

Nc1nc(Cl)c[nH]1 + ClCl -> Nc1nc(Cl)c(Cl)[nH]1 + Cl
Broken: C-H in Nc1nc(Cl)c[nH]1 118.2, Cl-Cl in ClCl 57.8
Formed: C-Cl in Nc1nc(Cl)c(Cl)[nH]1 98.3, H-Cl in Cl 103.0
ΔH = 176.0 - 201.3 = -25.3 kcal/mol